**Proton affinities, calculated (isolated molecules, 298.15 K, from a machine-learned potential, ±0.5 kcal/mol)**

O=[N+]([O-])c1coc(F)n1

| ion formed | atom | proton affinity (kcal/mol) |
| --- | --- | --- |
| O=[N+]([O-])c1coc(F)[nH+]1 | N | 185.8 |

CNc1onnc1OC

| ion formed | atom | proton affinity (kcal/mol) |
| --- | --- | --- |
| CNc1o[nH+]nc1OC | N | 216.8 |
| CNc1on[nH+]c1OC | N | 206.1 |
| C[NH2+]c1onnc1OC | N | 199.7 |
| CNc1onnc1[OH+]C | O | 180.3 |

CN(C)c1cc(CO)no1

| ion formed | atom | proton affinity (kcal/mol) |
| --- | --- | --- |
| CN(C)c1cc(CO)[nH+]o1 | N | 225.8 |
| C[NH+](C)c1cc(CO)no1 | N | 209.0 |

C1=CC(Oc2ccccc2)C=CN1

| ion formed | atom | proton affinity (kcal/mol) |
| --- | --- | --- |
| C1=CC(Oc2ccccc2)C=C[NH2+]1 | N | 202.4 |

O=C1CC(S)CN1F

| ion formed | atom | proton affinity (kcal/mol) |
| --- | --- | --- |
| [OH+]=C1CC(S)CN1F | O | 201.9 |
| O=C1CC([SH2+])CN1F | S | 178.9 |